Conformers of CCC[C@H](C)OC(C)=O (computed, gas phase, atoms numbered as in the SMILES, hydrogens last, machine-learned potential, ±0.1 kcal/mol)

conformer: shape | ΔE (kcal/mol)
- 1: C1-C2-C3-C4 178°; C2-C3-C4-C5 -177°; C3-C4-O6-C7 -154°; C4-O6-C7-C8 -180° | 0.00
- 2: C1-C2-C3-C4 60°; C2-C3-C4-C5 178°; C3-C4-O6-C7 -155°; C4-O6-C7-C8 -180° | 0.27
- 3: C1-C2-C3-C4 -175°; C2-C3-C4-C5 -67°; C3-C4-O6-C7 -82°; C4-O6-C7-C8 179° | 0.51
- 4: C1-C2-C3-C4 -175°; C2-C3-C4-C5 -65°; C3-C4-O6-C7 -155°; C4-O6-C7-C8 -179° | 0.60
- 5: C1-C2-C3-C4 177°; C2-C3-C4-C5 58°; C3-C4-O6-C7 -155°; C4-O6-C7-C8 -179° | 0.88